Proton affinities of C=CC1COC(c2ccccc2)C1 (computed, gas phase, 298.15 K, machine-learned potential, ±2 kJ/mol)

ion formed: atom; proton affinity (kJ/mol)
- C=CC1C[OH+]C(c2ccccc2)C1: O; 858